## Interaction energies (calculated, gas phase, molecules kept rigid in the shapes that they have in contact, zero with the same shapes far apart, machine-learned potential, ±0.4 kJ/mol)

### C=CC[SiH2]CO and Oc1ccccc1 (phenol), H···O

distance (Å),energy (kJ/mol)
1.65,-11.1
1.85,-26.1
2.05,-29.4
2.25,-27.6
2.45,-24.1
2.75,-18.5
3.05,-13.8
3.55,-8.5
4.05,-5.3
5.05,-2.3
6.05,-1.2
8.05,-0.5

### CC(C)[C@@H](O)S and CBr (bromomethane), C···Br

distance (Å),energy (kJ/mol)
3.42,-7.4
3.62,-15.0
3.82,-16.7
4.02,-15.8
4.22,-13.8
4.52,-10.6
4.82,-7.9
5.32,-4.8
5.82,-3.0
6.82,-1.2
7.82,-0.6
9.82,-0.2